Calculated positions (Å), a relaxed molecule. Atoms in no particular order

27
C13H10N2O2
C -1.177 0.939 0.594
N -3.364 5.374 2.703
C -2.490 2.003 2.317
H 4.476 -2.359 -0.594
N -0.113 -2.440 -0.006
O 3.219 -1.430 -2.599
H -2.055 -0.094 2.260
C -0.569 -0.256 0.021
C 0.201 -0.475 -1.078
H 3.654 -3.912 -0.886
C 3.512 -2.847 -0.698
C -1.574 3.318 0.503
H 2.936 -2.759 0.224
H -0.434 2.243 -0.948
H 0.552 0.232 -1.807
C 2.745 -2.243 -1.839
C -1.010 2.175 -0.036
C 1.291 -2.679 -1.978
C -1.924 0.861 1.772
H -1.443 4.275 0.019
C 0.453 -1.871 -1.042
C -2.315 3.234 1.684
O -0.768 -1.418 0.674
H 0.981 -2.504 -3.007
C -2.896 4.418 2.248
H 1.175 -3.732 -1.726
H -3.065 1.947 3.229

SMILES: CC(=O)Cc1cc(-c2ccc(C#N)cc2)on1